Computed conformers of C=C(C)CN(C=O)Cc1ccccc1 (isolated molecules, atoms numbered as in the SMILES, hydrogens last, ±0.4 kJ/mol)

conformer: shape, relative energy (kJ/mol)
1: C1-C2-C4-N5 124°; C2-C4-N5-C6 124°; C4-N5-C6-O7 174°; C4-N5-C8-C9 -71°; N5-C8-C9-C10 -69°, 0.00
2: C1-C2-C4-N5 124°; C2-C4-N5-C6 118°; C4-N5-C6-O7 179°; C4-N5-C8-C9 92°; N5-C8-C9-C10 69°, 2.03
3: C1-C2-C4-N5 -12°; C2-C4-N5-C6 107°; C4-N5-C6-O7 177°; C4-N5-C8-C9 -69°; N5-C8-C9-C10 116°, 2.89
4: C1-C2-C4-N5 7°; C2-C4-N5-C6 -85°; C4-N5-C6-O7 176°; C4-N5-C8-C9 -83°; N5-C8-C9-C10 101°, 8.48